Computed heats of reaction (isolated molecules, 298.15 K, ±0.6 kcal/mol)

reaction	heat of reaction (kcal/mol)	Gibbs energy of reaction (kcal/mol)	log10 K
N#CC(O)(C#N)CCCl + O (water) ⇌ N#CC(O)(CCCl)C(N)=O	-28.6	-17.6	12.9
N#CC(O)(C#N)CCCl + ClCl (chlorine) ⇌ N#CC(O)(C#N)C(Cl)CCl + Cl (hydrogen chloride)	-25.4	-25.1	18.4